# Reaction energies, calculated (isolated molecules, 298.15 K, ±3 kJ/mol)

reaction: ΔH (kJ/mol) | Gibbs energy of reaction (kJ/mol)
CCc1cnccc1-c1ccccc1[N+](=O)[O-] + O ⇌ CCc1cnccc1-c1ccccc1 + O[N+](=O)[O-]: 111.9 | 103.2
CCc1cncc(Cl)c1-c1ccccc1 + Cl ⇌ CCc1cnccc1-c1ccccc1 + ClCl: 118.0 | 116.0
CCc1c(-c2ccccc2)ccnc1[N+](=O)[O-] + O ⇌ CCc1cnccc1-c1ccccc1 + O[N+](=O)[O-]: 116.0 | 109.6
ClCCc1cnccc1-c1ccccc1 + Cl ⇌ CCc1cnccc1-c1ccccc1 + ClCl: 120.4 | 117.5
Nc1ccc2nc(Cl)[nH]c2c1[N+](=O)[O-] + O ⇌ Nc1ccc2nc(Cl)[nH]c2c1 + O[N+](=O)[O-]: 148.7 | 140.7
Nc1ccc2nc(Cl)[nH]c2c1Cl + Cl ⇌ Nc1ccc2nc(Cl)[nH]c2c1 + ClCl: 127.6 | 125.0
Nc1cc2[nH]c(Cl)nc2cc1Cl + Cl ⇌ Nc1ccc2nc(Cl)[nH]c2c1 + ClCl: 123.9 | 121.2
Nc1cc2[nH]c(Cl)nc2cc1[N+](=O)[O-] + O ⇌ Nc1ccc2nc(Cl)[nH]c2c1 + O[N+](=O)[O-]: 129.7 | 122.5
CSC1C(Cl)CCC1N(C)C + Cl ⇌ CSC1CCCC1N(C)C + ClCl: 131.6 | 128.4
CSC1CC(Cl)CC1N(C)C + Cl ⇌ CSC1CCCC1N(C)C + ClCl: 130.0 | 128.2
CN(C)C1CCCC1S(C)=O + O ⇌ CSC1CCCC1N(C)C + OO: 219.5 | 212.4
CC1(C(C=O)CN)CC=CCC1 ⇌ C=C(C)C(C=O)CN + C=CC=C: 153.4 | 84.4
CC(CCl)C(C=O)CN ⇌ C=C(C)C(C=O)CN + Cl: 51.6 | 4.8
C=C(C)C(C)CN + C=O ⇌ C=C(C)C(C=O)CN + C: -42.8 | -38.3
C=C(C)C(CN)C(O)C#N ⇌ C=C(C)C(C=O)CN + C#N: 70.3 | 20.2
CC(=NO)C1C=CCCC1[N+](=O)[O-] + O ⇌ CC(=O)C1C=CCCC1[N+](=O)[O-] + NO: 44.7 | 38.4
CC(=O)C1CCCCC1[N+](=O)[O-] ⇌ CC(=O)C1C=CCCC1[N+](=O)[O-] + [H][H]: 124.8 | 86.7
CC(=O)C1C=CCCC1N + 2 O ⇌ CC(=O)C1C=CCCC1[N+](=O)[O-] + 3 [H][H]: 429.8 | 414.5
CC(=O)C1C(Br)CCCC1[N+](=O)[O-] ⇌ CC(=O)C1C=CCCC1[N+](=O)[O-] + Br: 70.3 | 22.1
CCc1cc(C(=O)CO)ccc1Cl + Cl ⇌ CCc1cccc(C(=O)CO)c1 + ClCl: 123.9 | 120.9
CCO + CCc1cccc(C=O)c1 ⇌ CCc1cccc(C(=O)CO)c1 + C: -41.2 | -30.2
CCc1cccc(C(O)CO)c1 ⇌ CCc1cccc(C(=O)CO)c1 + [H][H]: 51.8 | 16.5
O=C(CO)c1cccc(CCCl)c1 + Cl ⇌ CCc1cccc(C(=O)CO)c1 + ClCl: 118.7 | 114.9
CC(=O)ONCCCl + Cl ⇌ CCNOC(C)=O + ClCl: 116.2 | 113.5
CC + CNOC(C)=O ⇌ CCNOC(C)=O + C: -19.0 | -15.7
CC + CCNOC=O ⇌ CCNOC(C)=O + C: -42.9 | -42.3
CCNOC(=O)CCl + Cl ⇌ CCNOC(C)=O + ClCl: 94.1 | 89.7
COc1cc2oc(OC(C)=O)cc2cc1Cl + Cl ⇌ COc1ccc2cc(OC(C)=O)oc2c1 + ClCl: 113.2 | 110.7
COc1cc(Cl)c2cc(OC(C)=O)oc2c1 + Cl ⇌ COc1ccc2cc(OC(C)=O)oc2c1 + ClCl: 122.5 | 120.4
CC(=O)O + COc1ccc2cc(O)oc2c1 ⇌ COc1ccc2cc(OC(C)=O)oc2c1 + O: 12.2 | 19.8
COc1cc2oc(OC(C)=O)cc2cc1[N+](=O)[O-] + O ⇌ COc1ccc2cc(OC(C)=O)oc2c1 + O[N+](=O)[O-]: 103.7 | 98.0
NC(c1nnoc1[N+](=O)[O-])C(O)O ⇌ NC(C=O)c1nnoc1[N+](=O)[O-] + O: 43.3 | -5.3
Cc1nnoc1[N+](=O)[O-] + NCC=O ⇌ NC(C=O)c1nnoc1[N+](=O)[O-] + C: -5.6 | 9.0
COC(O)C(N)c1nnoc1[N+](=O)[O-] ⇌ NC(C=O)c1nnoc1[N+](=O)[O-] + CO: 67.3 | 11.7
CC=O + NCc1nnoc1[N+](=O)[O-] ⇌ NC(C=O)c1nnoc1[N+](=O)[O-] + C: -10.3 | 1.3
CC(C)CC(=O)O + COC(=O)CN ⇌ COC(=O)CNC(=O)CC(C)C + O: -24.7 | -16.7
COC(=O)CNC(=O)CC(C)CCl + Cl ⇌ COC(=O)CNC(=O)CC(C)C + ClCl: 119.9 | 114.7
CC + CCCC(=O)NCC(=O)OC ⇌ COC(=O)CNC(=O)CC(C)C + C: -18.8 | -14.2
CCC + CCC(=O)NCC(=O)OC ⇌ COC(=O)CNC(=O)CC(C)C + C: -20.7 | -11.2
O=C1C=CCC1CO + O ⇌ O=C1C(O)CCC1CO: -18.6 | 29.3
OCC1CCC(O)C1=NO + O ⇌ O=C1C(O)CCC1CO + NO: 46.6 | 39.4
CC1CCC(O)C1=O + CO ⇌ O=C1C(O)CCC1CO + C: -27.8 | -17.0
O=C1C(O)CCC1(Cl)CO + Cl ⇌ O=C1C(O)CCC1CO + ClCl: 120.1 | 118.2
CC(=O)NCC(O)(C#N)CC1CC1 ⇌ CC(=O)NCC(=O)CC1CC1 + C#N: 57.8 | 5.6
CC(=O)CC1CC1 + CNC(C)=O ⇌ CC(=O)NCC(=O)CC1CC1 + C: -23.3 | -8.6
CC(=O)NCC(=O)CC1(Cl)CC1 + Cl ⇌ CC(=O)NCC(=O)CC1CC1 + ClCl: 121.9 | 117.0
CC(=O)NCC(=O)CC(C)C ⇌ CC(=O)NCC(=O)CC1CC1 + [H][H]: 160.9 | 126.9